Tautomeric equilibria, calculated (isolated molecules, 298.15 K, from a machine-learned potential, ±2 kJ/mol)

tautomer A: tautomer B; ΔH (A to B) (kJ/mol); ΔG (A to B) (kJ/mol)
CC(=O)c1cc(O)c(C(C)=O)o1: C=C(O)C1OC(C(C)=O)=CC1=O; 81; 84
CC(=O)c1cc(O)c(C(C)=O)o1: CC(=O)C1=CC(=O)C(=C(C)O)O1; 25; 28
CC(=O)c1cc(O)c(C(C)=O)o1: C=C(O)C1=CC(=O)C(=C(C)O)O1; 62; 67
CC(=O)c1cc(O)c(C(C)=O)o1: C=C(O)C1=CC(=O)C(C(C)=O)O1; 73; 75
CC(=O)c1cc(O)oc1S: CC(=O)C1=C(S)OC(=O)C1; -55; -52
CC(=O)c1cc(O)oc1S: C=C(O)C1=C(S)OC(=O)C1; 6; 9
CC(=O)c1cc(O)oc1S: CC(=O)C1CC(=O)OC1=S; -57; -55
CC(=O)c1cc(O)oc1S: C=C(O)C1C=C(O)OC1=S; 77; 82